**Computed enthalpies of homolysis of Cc1ccc(N)o1 (isolated molecules, 298.15 K, ±1.8 kJ/mol)**

| bond | radicals formed | enthalpy of homolysis (kJ/mol) |
| --- | --- | --- |
| C-H | Cc1c[c]c(N)o1 + [H] | 504 |
| C-H | Cc1[c]cc(N)o1 + [H] | 500 |
| C-C | [CH3] + Nc1cc[c]o1 | 474 |
| C-N | Cc1cc[c]o1 + [NH2] | 462 |
| C-H | [CH2]c1ccc(N)o1 + [H] | 354 |
| N-H | Cc1ccc([NH])o1 + [H] | 322 |